## Bonds broken and formed, calculated (gas phase, 298.15 K, bond dissociation enthalpies in kJ/mol, ±2 kJ/mol)

CC(C)C(=O)C1CC1 + F -> CF + CCC(=O)C1CC1: ΔH 61.4 kJ/mol
  broken: C-C in CC(C)C(=O)C1CC1 334.8, F-H in F 570.3
  formed: C-F in CF 461.5, C-H in CCC(=O)C1CC1 382.2